Calculated reaction enthalpies from bond strengths (gas phase, 298.15 K, bond dissociation enthalpies in kJ/mol, machine-learned potential, ±2 kJ/mol):

C=COCC(=C)C + ClCl → Cl + C=COCC(=C)CCl: ΔH -115 kJ/mol
  broken: H-C in C=COCC(=C)C 374, Cl-Cl in ClCl 242
  formed: H-Cl in Cl 431, C-Cl in C=COCC(=C)CCl 300